**Vibrations of C=C(C#CC)/C=C\N, C7H9N, calculated (isolated molecules, harmonic)**

Harmonic vibrations (cm^-1): 9, 55, 89, 150, 238, 300, 304, 341, 361, 446, 526, 585, 636, 656, 702, 735, 787, 880, 930, 965, 1053, 1060, 1076, 1090, 1192, 1338, 1348, 1413, 1424, 1472, 1490, 1493, 1615, 1649, 1711, 2295, 3046, 3118, 3122, 3157, 3175, 3195, 3257, 3566, 3688
Zero-point energy: 3.827 eV
Entropy at 298.15 K (vibrations below 60 cm^-1 counted as 60): 398.6 J/(mol K)
Rotational constants (GHz): 2.507, 1.545, 0.963